**Calculated conformers (gas phase, atoms numbered as in the SMILES, hydrogens last, ±0.4 kJ/mol)**

CN(C)[C@@H]1O[C@H]([Si](C)(C)C)[C@@H]1OCc1nncnc1N

| conformer | shape | ΔE (kJ/mol) |
| --- | --- | --- |
| 1 | C1-N2-C4-O5 -91°; O5-C6-Si7-C8 -50°; C6-C11-O12-C13 143°; C11-O12-C13-C14 160°; O12-C13-C14-N15 113°; hydrogen bond N20-H···N2 2.12 Å | 0.0 |
| 2 | C1-N2-C4-O5 -39°; O5-C6-Si7-C8 -165°; C6-C11-O12-C13 172°; C11-O12-C13-C14 171°; O12-C13-C14-N15 117°; hydrogen bond N20-H···N2 2.03 Å | 0.7 |
| 3 | C1-N2-C4-O5 43°; O5-C6-Si7-C8 -55°; C6-C11-O12-C13 -177°; C11-O12-C13-C14 170°; O12-C13-C14-N15 -129°; hydrogen bond N20-H···O12 2.10 Å | 3.2 |
| 4 | C1-N2-C4-O5 35°; O5-C6-Si7-C8 -176°; C6-C11-O12-C13 159°; C11-O12-C13-C14 67°; O12-C13-C14-N15 -106° | 3.5 |

CN(C)[C@@H]1O[C@H]([Si](C)(C)C)[C@H]1OCc1nncnc1N

| conformer | shape | ΔE (kJ/mol) |
| --- | --- | --- |
| 1 | C1-N2-C4-O5 51°; O5-C6-Si7-C8 51°; C6-C11-O12-C13 -113°; C11-O12-C13-C14 77°; O12-C13-C14-N15 -131°; hydrogen bond N20-H···O12 2.12 Å | 0.0 |
| 2 | C1-N2-C4-O5 60°; O5-C6-Si7-C8 172°; C6-C11-O12-C13 -76°; C11-O12-C13-C14 -67°; O12-C13-C14-N15 128°; hydrogen bond N20-H···O12 2.14 Å | 4.3 |
| 3 | C1-N2-C4-O5 45°; O5-C6-Si7-C8 -57°; C6-C11-O12-C13 173°; C11-O12-C13-C14 67°; O12-C13-C14-N15 78°; hydrogen bond N20-H···N2 2.07 Å | 4.8 |
| 4 | C1-N2-C4-O5 67°; O5-C6-Si7-C8 -51°; C6-C11-O12-C13 177°; C11-O12-C13-C14 67°; O12-C13-C14-N15 -127°; hydrogen bond N20-H···O12 2.15 Å | 6.0 |
| 5 | C1-N2-C4-O5 -82°; O5-C6-Si7-C8 -55°; C6-C11-O12-C13 76°; C11-O12-C13-C14 80°; O12-C13-C14-N15 -132°; hydrogen bond N20-H···O12 2.09 Å | 6.7 |

CN(C)[C@@H]1O[C@@]2(S(=O)(=O)C3CCCCC3)[C@@H](CCS[C@@H]2NN)S1

| conformer | shape | ΔE (kJ/mol) |
| --- | --- | --- |
| 1 | C1-N2-C4-O5 64°; O5-C6-S7-O8 -90°; C6-S7-C10-C11 162°; S19-C20-N21-N22 158°; C20-N21-N22-H49 -155°; O5 on C6 equatorial; S7 on C6 axial; S23 on C16 equatorial; N21 on C20 equatorial; S7 on C10 equatorial; hydrogen bond N21-H···O8 2.00 Å | 0.0 |
| 2 | C1-N2-C4-O5 -168°; O5-C6-S7-O8 153°; C6-S7-C10-C11 78°; S19-C20-N21-N22 76°; C20-N21-N22-H49 -36°; O5 on C6 equatorial; S7 on C6 axial; S23 on C16 equatorial; N21 on C20 equatorial; S7 on C10 equatorial | 10.8 |
| 3 | C1-N2-C4-O5 -72°; O5-C6-S7-O8 -157°; C6-S7-C10-C11 -153°; S19-C20-N21-N22 59°; C20-N21-N22-H49 -41°; hydrogen bond N21-H···O8 2.18 Å | 18.8 |
| 4 | C1-N2-C4-O5 65°; O5-C6-S7-O8 104°; C6-S7-C10-C11 -66°; S19-C20-N21-N22 59°; C20-N21-N22-H49 76°; hydrogen bond N21-H···O9 2.04 Å | 26.1 |
| 5 | C1-N2-C4-O5 -169°; O5-C6-S7-O8 -164°; C6-S7-C10-C11 79°; S19-C20-N21-N22 -35°; C20-N21-N22-H49 40°; hydrogen bond N22-H···O8 2.13 Å | 28.1 |

CN(C)[C@@H]1O[C@@]2(S(=O)(=O)C3CCCCC3)[C@H](NN)SCC[C@H]2S1

| conformer | shape | ΔE (kJ/mol) |
| --- | --- | --- |
| 1 | C1-N2-C4-O5 55°; O5-C6-S7-O8 71°; C6-S7-C10-C11 174°; C6-C16-N17-N18 -67°; C16-N17-N18-H44 -146°; hydrogen bond N17-H···O8 2.18 Å | 0.0 |
| 2 | C1-N2-C4-O5 65°; O5-C6-S7-O8 179°; C6-S7-C10-C11 -72°; C6-C16-N17-N18 162°; C16-N17-N18-H44 78°; hydrogen bond N17-H···O8 2.06 Å | 2.0 |
| 3 | C1-N2-C4-O5 -74°; O5-C6-S7-O8 -127°; C6-S7-C10-C11 78°; C6-C16-N17-N18 162°; C16-N17-N18-H44 83°; hydrogen bond N17-H···O9 2.09 Å | 11.8 |
| 4 | C1-N2-C4-O5 66°; O5-C6-S7-O8 -85°; C6-S7-C10-C11 154°; C6-C16-N17-N18 155°; C16-N17-N18-H44 85° | 13.7 |
| 5 | C1-N2-C4-O5 -74°; O5-C6-S7-O8 -127°; C6-S7-C10-C11 166°; C6-C16-N17-N18 169°; C16-N17-N18-H44 -82°; hydrogen bond N17-H···O9 2.09 Å | 13.9 |

CN(C)[C@@H]1OC[C@@H](C(=O)Oc2cccc(Cl)c2)O1

| conformer | shape | ΔE (kJ/mol) |
| --- | --- | --- |
| 1 | C1-N2-C4-O5 56°; C6-C7-C8-O9 101°; C7-C8-O10-C11 177°; C8-O10-C11-C12 -55° | 0.0 |
| 2 | C1-N2-C4-O5 55°; C6-C7-C8-O9 103°; C7-C8-O10-C11 179°; C8-O10-C11-C12 66° | 0.4 |
| 3 | C1-N2-C4-O5 61°; C6-C7-C8-O9 95°; C7-C8-O10-C11 175°; C8-O10-C11-C12 56° | 2.5 |
| 4 | C1-N2-C4-O5 175°; C6-C7-C8-O9 102°; C7-C8-O10-C11 174°; C8-O10-C11-C12 -59° | 3.6 |
| 5 | C1-N2-C4-O5 -64°; C6-C7-C8-O9 -70°; C7-C8-O10-C11 -176°; C8-O10-C11-C12 -100° | 4.3 |

CN(C)[C@@H]1OC[C@H](C(=O)Oc2cccc(Cl)c2)O1

| conformer | shape | ΔE (kJ/mol) |
| --- | --- | --- |
| 1 | C1-N2-C4-O5 -54°; C6-C7-C8-O9 32°; C7-C8-O10-C11 172°; C8-O10-C11-C12 128° | 0.0 |
| 2 | C1-N2-C4-O5 -61°; C6-C7-C8-O9 -129°; C7-C8-O10-C11 -180°; C8-O10-C11-C12 64° | 4.9 |
| 3 | C1-N2-C4-O5 176°; C6-C7-C8-O9 -123°; C7-C8-O10-C11 178°; C8-O10-C11-C12 -56° | 5.7 |
| 4 | C1-N2-C4-O5 60°; C6-C7-C8-O9 43°; C7-C8-O10-C11 180°; C8-O10-C11-C12 -61° | 7.6 |